Isomers, calculated (isolated molecules, 298.15 K):

**C2H8FNOSi (±1.2 kJ/mol)**

isomer	relative enthalpy (kJ/mol)
NCO[SiH2]CF	209.1
NCCO[SiH2]F	0.0
N[C@@](O)(F)C[SiH3]	230.0

**C6H8S2 (±0.8 kJ/mol)**

isomer	relative enthalpy (kJ/mol)
S/C=C/C=C/C=C/S	0.0
S/C=C/C=C\C=C\S	5.6
S\C=C/C=C/C=C\S	2.6

**C8H16 (±1.5 kJ/mol)**

isomer	relative enthalpy (kJ/mol)
C=C[C@@H](C)CCCC	92.0
C=CCC[C@@H](C)CC	95.8
CC(C)(C)CC1CC1	108.2
C[C@@H]1CCC[C@H](C)C1	0.0
CC1CCCCCC1	38.6

**C16H25NO2 (±1.2 kJ/mol)**

isomer	relative enthalpy (kJ/mol)
C=CC(=O)[C@@]12CCCC[C@]1(CN)C[C@H](C(C)=O)CC2	20.8
C=CC(=O)[C@@]12CCCC[C@]1(CN)C[C@@H](C(C)=O)CC2	3.3
C=CC(=O)[C@@]12CCCC[C@@]1(CN)C[C@@H](C(C)=O)CC2	0.7
C=CC(=O)[C@@]12CCCC[C@@]1(CN)C[C@H](C(C)=O)CC2	0.0

**C7H11F3 (±0.8 kJ/mol)**

isomer	relative enthalpy (kJ/mol)
CC(C)[C@@H]1C[C@@H]1C(F)(F)F	10.0
CC(C)[C@@H]1C[C@H]1C(F)(F)F	0.0

**C16H25N5O2 (±1.4 kJ/mol)**

isomer	relative enthalpy (kJ/mol)
C[C@@H]1C[C@@H](/C=C/N2CC[C@H](N)N[C@H]2OC(=O)c2cc[nH]c2)CN1	0.0
C[C@@H]1C[C@@H](/C=C/N2CC[C@H](N)N[C@@H]2OC(=O)c2cc[nH]c2)CN1	12.4
C[C@@H]1C[C@@H](/C=C\N2CC[C@@H](N)N[C@H]2OC(=O)c2cc[nH]c2)CN1	25.7
C[C@@H]1C[C@@H](/C=C/N2CC[C@@H](N)N[C@H]2OC(=O)c2cc[nH]c2)CN1	12.3

**C11H12O2S (±1 kJ/mol)**

isomer	relative enthalpy (kJ/mol)
CSc1cccc(/C=C\OC(C)=O)c1	0.0
CSc1cccc(/C=C/OC(C)=O)c1	0.9

**C9H14OS (±2 kJ/mol)**

isomer	relative enthalpy (kJ/mol)
C=C[C@@H]1CCC(=O)[C@@H](SC)C1	0.6
O=C1CC[C@@H](S)C[C@H]1C1CC1	21.4
C=C/C=C(\SC)C(=O)C(C)C	52.2
C=C[C@@H]1C[C@@H](SC)CCC1=O	6.8
O=C1CC[C@@H](C2CC2)C[C@H]1S	20.7
C=C(C)[C@@H]1CC[C@H](SC)C1=O	0.0